Bond dissociation enthalpy by substituent, calculated (isolated molecules, 298.15 K, machine-learned potential, ±2 kJ/mol)

| substituent | molecule | product | bond dissociation enthalpy (kJ/mol) |
| --- | --- | --- | --- |
| dimethylphosphino | C=CCCC(C#N)P(C)C | C=CC[CH]C(C#N)P(C)C + [H] | 414.4 |
| tert-butyl | C=CCCC(C#N)C(C)(C)C | C=CC[CH]C(C#N)C(C)(C)C + [H] | 418.2 |
| H | C=CCCCC#N | C=CC[CH]CC#N + [H] | 420.9 |
| vinyl | C=CCCC(C#N)C=C | C=CC[CH]C(C#N)C=C + [H] | 421.3 |
| cyclopropyl | C=CCCC(C#N)C1CC1 | C=CC[CH]C(C#N)C1CC1 + [H] | 421.7 |
| methyl | C=CCCC(C)C#N | C=CC[CH]C(C)C#N + [H] | 421.8 |
| amino | C=CCCC(N)C#N | C=CC[CH]C(N)C#N + [H] | 422.0 |
| cyanomethyl | C=CCCC(C#N)CC#N | C=CC[CH]C(C#N)CC#N + [H] | 422.2 |
| hydroxy | C=CCCC(O)C#N | C=CC[CH]C(O)C#N + [H] | 425.9 |

| substituent | molecule | product | bond dissociation enthalpy (kJ/mol) |
| --- | --- | --- | --- |
| isopropyl | CC(C)CNC(=O)NCN | CC(C)CNC(=O)[N]CN + [H] | 425.5 |
| acetyl | CC(=O)CNC(=O)NCN | CC(=O)CNC(=O)[N]CN + [H] | 426.9 |
| ethyl | CCCNC(=O)NCN | CCCNC(=O)[N]CN + [H] | 427.3 |
| tert-butyl | CC(C)(C)CNC(=O)NCN | CC(C)(C)CNC(=O)[N]CN + [H] | 427.7 |
| vinyl | C=CCNC(=O)NCN | C=CCNC(=O)[N]CN + [H] | 429.0 |
| amino | NCNC(=O)NCN | NC[N]C(=O)NCN + [H] | 430.8 |
| aminomethyl | NCCNC(=O)NCN | NCCNC(=O)[N]CN + [H] | 431.9 |
| methoxycarbonyl | COC(=O)CNC(=O)NCN | COC(=O)CNC(=O)[N]CN + [H] | 432.7 |
| hydroxy | NCNC(=O)NCO | NC[N]C(=O)NCO + [H] | 434.9 |
| cyano | N#CCNC(=O)NCN | N#CCNC(=O)[N]CN + [H] | 436.9 |
| fluoro | NCNC(=O)NCF | NC[N]C(=O)NCF + [H] | 438.0 |
| dimethylamino | CN(C)CNC(=O)NCN | CN(C)CNC(=O)[N]CN + [H] | 440.6 |